Geometry and vibrations, calculated (gas phase, Å, at the energy minimum)

C[C@@H](O[C@@]12CCO[C@@H]1SCN2)C(=O)[C@]1(CCO)CCCCO1, C15H25NO5S

Frequencies (harmonic, cm-1): 24, 34, 48, 61, 69, 78, 104, 118, 130, 139, 159, 188, 199, 214, 234, 239, 264, 283, 287, 312, 317, 329, 371, 379, 390, 403, 432, 439, 472, 478, 520, 541, 552, 573, 620, 635, 675, 698, 734, 773, 783, 785, 797, 841, 859, 861, 876, 888, 909, 924, 942, 954, 963, 981, 998, 1020, 1024, 1040, 1065, 1068, 1072, 1086, 1095, 1100, 1105, 1110, 1126, 1129, 1144, 1155, 1158, 1187, 1193, 1205, 1229, 1249, 1257, 1261, 1265, 1281, 1304, 1307, 1318, 1324, 1329, 1337, 1341, 1352, 1367, 1386, 1388, 1393, 1396, 1399, 1408, 1417, 1429, 1469, 1480, 1481, 1483, 1491, 1500, 1501, 1504, 1505, 1520, 1522, 1523, 1774, 3008, 3018, 3027, 3029, 3039, 3042, 3046, 3052, 3058, 3078, 3081, 3088, 3092, 3094, 3099, 3102, 3109, 3119, 3129, 3135, 3148, 3155, 3161, 3525, 3841
Zero-point energy: 1057.0 kJ/mol
Entropy at 298.15 K (vibrations below 60 cm^-1 counted as 60): 638.8 J/(mol K)
Rotational constants (GHz): 0.434, 0.182, 0.159

47
C15H25NO5S
H 1.6048 -0.1730 -2.3630
C 0.1993 0.8178 -1.0477
C -1.2527 2.0475 1.2491
H 3.4886 -1.9241 0.1304
C 0.2339 -3.0558 -2.2164
C -0.2030 -2.9530 -0.7655
H 1.1426 3.0363 -0.2166
H -1.9051 4.6412 -0.0206
C -3.1657 2.9695 0.4591
C -2.0915 3.6309 -0.3802
N 0.3423 3.5755 0.0904
O -0.7044 1.9001 -1.1938
C -0.1119 -1.6088 1.3921
H -1.1566 -4.2715 -2.8166
H 0.5894 -2.4139 3.2579
H 0.1967 0.5554 -3.1714
O -0.1975 -4.2687 -2.8120
C 0.9306 0.6783 -2.3758
H 1.4927 4.1908 1.7363
H -1.1650 -1.8606 1.5201
H -3.5505 2.0681 -0.0267
H 0.1882 -3.8085 -0.2158
C -0.8615 2.7698 -0.1042
H -0.1323 -2.1946 -2.7838
H -1.3878 0.9768 1.0989
H -3.9911 3.6210 0.7299
H 0.0361 -0.5871 1.7540
H -1.2920 -2.9979 -0.7085
H -0.2242 4.6461 1.7875
H 0.9124 0.9918 -0.2373
C 0.2249 -1.6410 -0.1088
C 0.7972 -2.5332 2.1948
H 0.5948 -3.5773 1.9469
O -1.7410 -0.5866 -0.9393
H 2.9278 -2.9038 2.3824
H 2.3568 -3.2755 0.0205
O 1.6116 -1.3696 -0.3043
C -0.5537 -0.4776 -0.7393
H -2.2959 3.6565 -1.4472
H 2.4875 -1.2002 2.2505
O -2.4771 2.6240 1.6631
C 2.2528 -2.2036 1.8884
C 0.4837 3.8743 1.4919
S 0.0644 2.3393 2.4201
C 2.4852 -2.2528 0.3917
H 1.3194 -3.0590 -2.2896
H 1.4969 1.5869 -2.5717

OB(O)[C@@H](Cl)CCOC(F)(F)F, C4H7BClF3O3

Frequencies (harmonic, cm-1): 22, 36, 55, 86, 123, 154, 201, 243, 251, 327, 373, 437, 444, 455, 480, 552, 600, 605, 625, 628, 689, 746, 790, 863, 920, 951, 1025, 1044, 1052, 1082, 1131, 1193, 1195, 1238, 1252, 1286, 1309, 1320, 1389, 1412, 1444, 1455, 1476, 1524, 3053, 3075, 3089, 3105, 3134, 3825, 3860
Zero-point energy: 344.7 kJ/mol
Entropy at 298.15 K (vibrations below 60 cm^-1 counted as 60): 465.3 J/(mol K)
Rotational constants (GHz): 1.093, 0.572, 0.513

19
C4H7BClF3O3
O 0.1655 -1.0520 0.6026
O 2.0457 1.4516 0.3857
H -1.7817 -0.7823 -0.0574
H 2.9396 1.1488 0.2125
H 0.9465 0.3476 -2.3706
H -0.3591 1.2714 1.6927
C -0.3174 1.5921 -0.4057
H -1.9661 1.4526 0.9834
H -0.3311 2.6779 -0.3209
F 1.4536 -2.7109 0.1160
F -0.4835 -3.1482 0.9590
Cl -1.3115 1.2321 -1.8691
C -1.1512 -0.4914 0.7811
C 0.1956 -2.3147 0.1624
B 1.1911 1.1243 -0.6184
F -0.3299 -2.4436 -1.0613
C -0.9817 1.0072 0.8361
O 1.6491 0.5124 -1.7358
H -1.5736 -0.8748 1.7077

CS(=O)(=O)c1nsnc1/C=C/CCc1cncc([N+](=O)[O-])c1, C12H12N4O4S2

Frequencies (harmonic, cm-1): 18, 21, 26, 44, 53, 62, 76, 109, 123, 128, 175, 183, 203, 216, 242, 266, 282, 294, 320, 353, 366, 396, 401, 432, 435, 456, 497, 526, 532, 556, 559, 596, 669, 678, 711, 741, 758, 777, 798, 809, 837, 843, 880, 901, 916, 937, 956, 976, 979, 982, 987, 998, 1013, 1043, 1086, 1121, 1127, 1173, 1188, 1196, 1226, 1254, 1270, 1285, 1327, 1329, 1352, 1358, 1370, 1374, 1376, 1393, 1413, 1452, 1457, 1458, 1488, 1496, 1498, 1515, 1592, 1624, 1660, 1707, 3044, 3047, 3067, 3088, 3099, 3154, 3162, 3173, 3176, 3192, 3210, 3223
Zero-point energy: 639.6 kJ/mol
Entropy at 298.15 K (vibrations below 60 cm^-1 counted as 60): 623.6 J/(mol K)
Rotational constants (GHz): 0.322, 0.211, 0.160

34
C12H12N4O4S2
O -2.6735 -0.7033 2.0067
H 2.0913 -1.6541 1.5474
C 2.1690 -0.6618 -1.0829
H 3.9674 0.0309 -0.1863
H 0.0140 -0.5354 1.5910
H 2.3671 1.4171 1.6528
C 1.1612 -1.6132 -1.2006
H -4.1815 1.6088 -0.1656
H 3.8137 -1.7180 -0.2020
H 1.1391 -2.5133 -0.6031
H -4.8144 -0.0096 0.2659
C -4.2381 0.8484 0.6065
H 2.8425 1.2312 -1.8335
H 3.5329 -0.7995 2.0817
S -1.1122 3.8378 2.0122
H -4.6418 1.2477 1.5313
C 2.0788 0.4647 -1.8988
C 1.8665 0.4552 1.6105
N 0.1305 2.7998 2.0912
N 1.0999 0.6970 -2.7774
C 3.2599 -0.7895 -0.0561
O -2.0592 -0.2195 -0.3409
S -2.6292 0.2072 0.9033
C -1.7090 1.6289 1.4316
C 0.1328 -0.2127 -2.8729
C 0.5319 0.4134 1.6632
H -0.6749 -0.0270 -3.5644
C 2.6987 -0.7635 1.3795
N -2.2821 2.8084 1.5346
C -0.3140 1.5982 1.7470
O -1.8207 -2.0838 -3.0524
N -0.9561 -2.3231 -2.2244
C 0.1453 -1.3663 -2.1023
O -0.9359 -3.3013 -1.4927